## Bond strengths of N#CCCC=O (computed, isolated molecules, 298.15 K, ±1.8 kJ/mol)

bond,radicals formed,bond dissociation enthalpy (kJ/mol)
C-C,[C]#N + [CH2]CC=O,503.2
C-C,[CH2]C#N + [CH2]C=O,318.3
C-C,[CH2]CC#N + [CH]=O,353.0
C-H,N#C[CH]CC=O + [H],391.1
C-H,N#CC[CH]C=O + [H],388.9
C-H,N#CCC[C]=O + [H],377.7